Distorted molecules, calculated positions (Å), displacements from the relaxed shape (Å), forces (eV/Å, ±0.009) and work on the way back, half of force times distance (eV). Atoms in the order of the SMILES, hydrogens last

## C=C(C#CC)CO/C=C\C(F)(F)F

C1: at (-0.12, 1.05, -1.28); moved by (-0.02, 0.08, -0.01); force (-2.48, -8.21, 5.75); work (0.33)
C2: at (-0.07, 1.07, 0.16); moved by (0.00, 0.12, 0.09); force (-1.29, -4.03, -6.79); work (0.55)
C3: at (0.49, 2.05, 0.92); moved by (0.15, -0.02, 0.06); force (-2.05, -4.73, -3.86); work (0.22)
C4: at (0.73, 2.91, 1.62); moved by (0.06, -0.07, 0.03); force (3.55, 8.61, 6.03); work (0.10)
C5: at (1.19, 4.17, 2.44); moved by (0.12, 0.08, 0.00); force (-4.56, -5.20, -1.51); work (0.48)
C6: at (-0.60, -0.22, 0.81); moved by (-0.11, 0.03, -0.06); force (4.75, -1.17, 0.17); work (0.28)
O7: at (-0.85, -1.44, -0.03); moved by (-0.06, -0.06, -0.10); force (1.83, 1.85, 0.85); work (0.15)
C8: at (0.34, -2.11, -0.45); moved by (0.07, -0.04, -0.09); force (-6.91, 2.62, 1.12); work (0.34)
C9: at (0.18, -3.03, -1.30); moved by (-0.01, -0.03, 0.01); force (0.65, -2.73, -2.48); work (-0.03)
C10: at (-0.97, -3.34, -2.07); moved by (0.11, -0.04, -0.04); force (-5.01, 1.75, 4.47); work (0.40)
F11: at (-0.87, -4.26, -2.90); moved by (0.00, -0.04, 0.09); force (0.88, -2.53, -2.98); work (0.08)
F12: at (-2.03, -3.83, -1.15); moved by (0.01, -0.04, 0.08); force (1.45, 0.75, -1.27); work (0.06)
F13: at (-1.49, -2.25, -2.60); moved by (0.11, -0.03, 0.04); force (-0.40, 0.30, -0.89); work (0.04)
H14: at (0.06, 1.83, -1.78); moved by (-0.15, -0.03, 0.03); force (1.76, 5.98, -4.04); work (0.28)
H15: at (-0.51, 0.01, -1.89); moved by (-0.08, -0.11, -0.06); force (1.03, 3.32, 2.07); work (0.29)
H16: at (0.24, 4.55, 2.68); moved by (0.04, -0.06, -0.15); force (-1.04, 0.92, 1.03); work (0.13)
H17: at (1.61, 4.83, 1.83); moved by (-0.06, 0.02, -0.05); force (2.66, 2.83, -2.56); work (-0.01)
H18: at (1.67, 3.78, 3.24); moved by (0.01, 0.04, -0.04); force (1.80, -0.37, 2.37); work (0.05)
H19: at (-1.42, 0.08, 1.36); moved by (-0.02, 0.11, -0.07); force (-2.21, -0.30, 0.95); work (0.03)
H20: at (0.27, -0.42, 1.58); moved by (-0.02, 0.09, -0.01); force (-1.83, -0.32, -1.14); work (-0.01)
H21: at (1.14, -1.83, -0.01); moved by (-0.08, 0.03, -0.14); force (5.06, 1.54, 2.76); work (0.37)
H22: at (0.90, -3.69, -1.62); moved by (-0.16, -0.12, -0.03); force (2.36, -0.89, -0.05); work (0.13)

Sum of the work: 4.28 eV. Energy above the relaxed shape: 4.24 eV

## N#Cc1ccc(C(=O)/C=C/[C@@H](O)B(O)O)cc1

N1: at (5.48, -3.70, 1.70); moved by (0.02, 0.07, -0.04); force (-0.69, 0.07, -0.17); work (0.00)
C2: at (4.43, -3.30, 1.40); moved by (-0.03, -0.01, -0.03); force (-0.95, 0.89, -0.35); work (-0.02)
C3: at (3.16, -2.62, 0.97); moved by (-0.05, 0.07, -0.08); force (1.38, -3.99, 3.18); work (0.30)
C4: at (3.23, -1.52, 0.25); moved by (0.03, 0.03, 0.00); force (-1.29, -0.36, -0.23); work (0.02)
C5: at (2.03, -1.03, -0.12); moved by (0.04, -0.06, -0.02); force (-1.81, 5.22, -2.18); work (0.17)
C6: at (0.86, -1.43, 0.41); moved by (0.07, 0.09, 0.08); force (-3.24, -3.27, 0.27); work (0.25)
C7: at (-0.49, -0.93, -0.07); moved by (0.06, 0.02, -0.04); force (-4.17, -1.57, 1.61); work (0.17)
O8: at (-1.57, -1.63, 0.10); moved by (-0.02, 0.00, 0.00); force (3.78, 1.20, -0.52); work (0.04)
C9: at (-0.70, 0.44, -0.49); moved by (-0.09, -0.01, 0.04); force (4.43, 0.77, -0.17); work (0.21)
C10: at (-1.81, 1.02, -0.87); moved by (-0.02, 0.05, 0.03); force (-3.03, -2.94, 0.63); work (0.03)
C11: at (-1.98, 2.38, -1.29); moved by (0.00, -0.01, 0.03); force (-0.90, 0.93, -0.97); work (0.02)
O12: at (-2.92, 2.42, -2.35); moved by (0.01, -0.08, 0.04); force (-0.40, -1.13, -3.73); work (0.03)
B13: at (-2.66, 3.34, -0.23); moved by (-0.10, 0.06, -0.10); force (10.64, -3.81, 4.86); work (0.89)
O14: at (-1.84, 3.50, 1.04); moved by (-0.03, 0.09, 0.05); force (1.72, -3.23, -6.72); work (0.34)
O15: at (-3.69, 3.95, -0.21); moved by (0.07, 0.06, 0.05); force (-10.65, 2.78, -4.62); work (0.40)
C16: at (0.74, -2.73, 1.25); moved by (-0.07, -0.06, 0.12); force (-2.79, 6.27, -3.71); work (0.31)
C17: at (1.92, -3.16, 1.44); moved by (-0.08, 0.09, -0.05); force (5.07, -7.09, 4.06); work (0.62)
H18: at (4.11, -1.13, -0.01); moved by (-0.03, 0.00, 0.08); force (3.11, 1.47, -1.19); work (0.09)
H19: at (1.99, -0.04, -0.79); moved by (-0.01, 0.05, -0.06); force (0.19, -2.38, 1.43); work (0.10)
H20: at (0.27, 1.03, -0.51); moved by (-0.01, -0.02, 0.04); force (-1.33, -0.29, 0.01); work (-0.01)
H21: at (-2.75, 0.35, -0.88); moved by (-0.08, 0.00, -0.03); force (1.44, 1.18, 0.04); work (0.06)
H22: at (-1.04, 2.73, -1.64); moved by (-0.02, -0.08, -0.01); force (0.92, 0.79, 0.02); work (0.04)
H23: at (-2.65, 1.91, -3.23); moved by (-0.02, -0.05, -0.10); force (-0.51, 1.57, 3.23); work (0.20)
H24: at (-2.28, 3.90, 1.69); moved by (-0.04, -0.07, 0.04); force (-2.83, 2.59, 3.78); work (-0.04)
H25: at (-4.24, 3.63, -1.10); moved by (-0.10, -0.07, 0.02); force (1.82, 1.51, 3.13); work (0.11)
H26: at (-0.27, -3.05, 1.43); moved by (-0.13, 0.04, -0.01); force (0.04, -0.40, 0.49); work (0.01)
H27: at (2.01, -4.24, 2.15); moved by (-0.01, -0.10, 0.03); force (0.04, 3.23, -2.20); work (0.19)

Sum of the work: 4.57 eV. Energy above the relaxed shape: 4.81 eV